Computed effects of one substituent (gas phase, 298.15 K, ±0.03 eV)

Deprotonation enthalpy:

| substituent | molecule | product | deprotonation enthalpy (eV) |
| --- | --- | --- | --- |
| nitro | CCS(=O)(=O)NC[N+](=O)[O-] | CCS(=O)(=O)[N-]C[N+](=O)[O-] | 14.302 |
| carboxy | CCS(=O)(=O)NCC(=O)O | CCS(=O)(=O)[N-]CC(=O)O | 14.325 |
| mercapto | CCS(=O)(=O)NCS | CCS(=O)(=O)[N-]CS | 14.761 |
| methoxy | CCS(=O)(=O)NCOC | CCS(=O)(=O)[N-]COC | 14.885 |
| phenyl | CCS(=O)(=O)NCc1ccccc1 | CCS(=O)(=O)[N-]Cc1ccccc1 | 14.955 |
| tert-butyl | CCS(=O)(=O)NCC(C)(C)C | CCS(=O)(=O)[N-]CC(C)(C)C | 14.958 |
| vinyl | C=CCNS(=O)(=O)CC | C=CC[N-]S(=O)(=O)CC | 15.003 |
| cyclopropyl | CCS(=O)(=O)NCC1CC1 | CCS(=O)(=O)[N-]CC1CC1 | 15.031 |

Imine formation with methylamine with CN:

| substituent | molecule | product | reaction enthalpy (eV) |
| --- | --- | --- | --- |
| bromo | O=C(CBr)CCc1ccccc1 | CN=C(CBr)CCc1ccccc1 + O | -0.097 |
| cyano | N#CCC(=O)CCc1ccccc1 | CN=C(CC#N)CCc1ccccc1 + O | -0.087 |
| trifluoromethyl | O=C(CCc1ccccc1)CC(F)(F)F | CN=C(CCc1ccccc1)CC(F)(F)F + O | -0.084 |
| carbamoyl | NC(=O)CC(=O)CCc1ccccc1 | CN=C(CCc1ccccc1)CC(N)=O + O | -0.065 |
| H | CC(=O)CCc1ccccc1 | CN=C(C)CCc1ccccc1 + O | 0.007 |
| dimethylamino | CN(C)CC(=O)CCc1ccccc1 | CN=C(CCc1ccccc1)CN(C)C + O | 0.038 |
| methyl | CCC(=O)CCc1ccccc1 | CCC(CCc1ccccc1)=NC + O | 0.048 |
| ethyl | CCCC(=O)CCc1ccccc1 | CCCC(CCc1ccccc1)=NC + O | 0.056 |